Conformers of CC(C)(C)c1cc2cccc(O)c2cc1NO, computed (isolated molecules, atoms numbered as in the SMILES, hydrogens last, machine-learned potential, ±0.004 eV):

conformer: shape | relative energy (eV)
1: C1-C2-C5-C6 5°; C10-C11-O12-H31 1°; C14-C15-N16-O17 24°; C15-N16-O17-H34 -119° | 0.000
2: C1-C2-C5-C6 113°; C10-C11-O12-H31 -176°; C14-C15-N16-O17 -21°; C15-N16-O17-H34 123° | 0.026
3: C1-C2-C5-C6 -124°; C10-C11-O12-H31 1°; C14-C15-N16-O17 -22°; C15-N16-O17-H34 -47° | 0.078